Electron affinities of radicals, computed (gas phase, 298.15 K, from a machine-learned potential, ±1.9 kJ/mol):

| radical | anion | electron affinity (kJ/mol) |
| --- | --- | --- |
| [NH]C(=O)CC=CS | [NH-]C(=O)CC=CS | 294 |
| NC(=O)[CH]C=CS | NC(=O)[CH-]C=CS | 173 |
| NC(=O)CC=C[S] | NC(=O)CC=C[S-] | 269 |
| [O]C(=O)c1ccoc1 | O=C([O-])c1ccoc1 | 348 |
| COC[C]1CC1=O | COC[C-]1CC1=O | 209 |
| CCC=NC[S] | CCC=NC[S-] | 206 |
| CCC[N]S(=O)(=O)CF | CCC[N-]S(=O)(=O)CF | 309 |
| CCCNS(=O)(=O)[CH]F | CCCNS(=O)(=O)[CH-]F | 198 |
| COC[CH]C(=O)OO | COC[CH-]C(=O)OO | 239 |
| COCCC(=O)O[O] | COCCC(=O)O[O-] | 244 |
| [CH2]C(=O)N(C)CC=O | [CH2-]C(=O)N(C)CC=O | 180 |
| COC=COP([O])(=O)O | COC=COP(=O)([O-])O | 374 |